Conformers (calculated, gas phase, atoms numbered as in the SMILES, hydrogens last, ±0.4 kJ/mol)

O=C(NCNC(F)F)c1cnoc1

conformer,shape,energy above the lowest (kJ/mol)
1,O1-C2-N3-C4 8°; C2-N3-C4-N5 64°; N3-C4-N5-C6 74°; C4-N5-C6-F7 64°; O1-C2-C9-C10 175°,0.0
2,O1-C2-N3-C4 5°; C2-N3-C4-N5 84°; N3-C4-N5-C6 -97°; C4-N5-C6-F7 -69°; O1-C2-C9-C10 171°,11.8
3,O1-C2-N3-C4 -1°; C2-N3-C4-N5 67°; N3-C4-N5-C6 58°; C4-N5-C6-F7 179°; O1-C2-C9-C10 179°,12.4
4,O1-C2-N3-C4 6°; C2-N3-C4-N5 -167°; N3-C4-N5-C6 -103°; C4-N5-C6-F7 -56°; O1-C2-C9-C10 170°,17.8
5,O1-C2-N3-C4 -3°; C2-N3-C4-N5 158°; N3-C4-N5-C6 160°; C4-N5-C6-F7 -177°; O1-C2-C9-C10 15°,17.9

O=C(NCN[C@@H]1CC[C@@H](Br)C1)[C@@H]1CCCCC[C@@]2(C(=O)O)C[C@@]12O

conformer,shape,energy above the lowest (kJ/mol)
1,O1-C2-N3-C4 9°; C2-N3-C4-N5 60°; N3-C4-N5-C6 48°; C4-N5-C6-C7 -179°; O1-C2-C12-C13 83°; hydrogen bond O21-H···O24 1.68 Å; hydrogen bond O24-H···O1 1.80 Å,0.0
2,O1-C2-N3-C4 6°; C2-N3-C4-N5 83°; N3-C4-N5-C6 -160°; C4-N5-C6-C7 -175°; O1-C2-C12-C13 91°; hydrogen bond O21-H···O24 1.68 Å; hydrogen bond O24-H···O1 1.81 Å,15.2
3,O1-C2-N3-C4 5°; C2-N3-C4-N5 76°; N3-C4-N5-C6 -176°; C4-N5-C6-C7 49°; O1-C2-C12-C13 -76°; hydrogen bond N3-H···O24 1.97 Å; hydrogen bond O24-H···O20 1.79 Å,17.3
4,O1-C2-N3-C4 15°; C2-N3-C4-N5 57°; N3-C4-N5-C6 43°; C4-N5-C6-C7 177°; O1-C2-C12-C13 -61°; hydrogen bond N3-H···O24 1.91 Å,20.1
5,O1-C2-N3-C4 180°; C2-N3-C4-N5 83°; N3-C4-N5-C6 177°; C4-N5-C6-C7 -178°; O1-C2-C12-C13 78°; hydrogen bond O21-H···O24 1.69 Å; hydrogen bond O24-H···O1 1.80 Å,23.9

O=C(NCN[C@@H]1CC[C@@H](Br)C1)[C@@H]1CCCCC[C@@]2(C(=O)O)C[C@]12O

conformer,shape,energy above the lowest (kJ/mol)
1,O1-C2-N3-C4 -7°; C2-N3-C4-N5 78°; N3-C4-N5-C6 -173°; C4-N5-C6-C7 -173°; O1-C2-C12-C13 177°,0.0
2,O1-C2-N3-C4 -6°; C2-N3-C4-N5 -63°; N3-C4-N5-C6 -57°; C4-N5-C6-C7 -74°; O1-C2-C12-C13 84°; hydrogen bond O21-H···O1 1.65 Å,0.9
3,O1-C2-N3-C4 -3°; C2-N3-C4-N5 -75°; N3-C4-N5-C6 176°; C4-N5-C6-C7 -68°; O1-C2-C12-C13 24°,3.2
4,O1-C2-N3-C4 8°; C2-N3-C4-N5 -71°; N3-C4-N5-C6 -56°; C4-N5-C6-C7 -69°; O1-C2-C12-C13 -13°,3.2
5,O1-C2-N3-C4 5°; C2-N3-C4-N5 -149°; N3-C4-N5-C6 -178°; C4-N5-C6-C7 -174°; O1-C2-C12-C13 -9°,7.1

O=C(NCN[C@@H]1CC[C@@H](Br)C1)[C@H]1CCCCC[C@@]2(C(=O)O)C[C@@]12O

conformer,shape,energy above the lowest (kJ/mol)
1,O1-C2-N3-C4 -9°; C2-N3-C4-N5 -68°; N3-C4-N5-C6 -179°; C4-N5-C6-C7 -66°; O1-C2-C12-C13 -16°; hydrogen bond N3-H···O24 2.16 Å; hydrogen bond O24-H···O20 1.79 Å,0.0
2,O1-C2-N3-C4 -4°; C2-N3-C4-N5 -76°; N3-C4-N5-C6 -179°; C4-N5-C6-C7 -67°; O1-C2-C12-C13 -91°; hydrogen bond O24-H···O20 1.82 Å,14.8
3,O1-C2-N3-C4 10°; C2-N3-C4-N5 -65°; N3-C4-N5-C6 -73°; C4-N5-C6-C7 -177°; O1-C2-C12-C13 0°; hydrogen bond N3-H···O24 2.12 Å; hydrogen bond O24-H···O20 2.11 Å,24.6
4,O1-C2-N3-C4 -158°; C2-N3-C4-N5 73°; N3-C4-N5-C6 -169°; C4-N5-C6-C7 -175°; O1-C2-C12-C13 -65°; hydrogen bond N5-H···O24 2.23 Å,24.7
5,O1-C2-N3-C4 -7°; C2-N3-C4-N5 158°; N3-C4-N5-C6 173°; C4-N5-C6-C7 -77°; O1-C2-C12-C13 -20°; hydrogen bond O21-H···O24 1.73 Å,32.6

O=C(NCNc1conn1)[C@@H]1CCN[C@H]2CCCC[C@@H]21

conformer,shape,energy above the lowest (kJ/mol)
1,O1-C2-N3-C4 6°; C2-N3-C4-N5 63°; N3-C4-N5-C6 62°; C4-N5-C6-C7 -170°; O1-C2-C11-C12 29°,0.0
2,O1-C2-N3-C4 6°; C2-N3-C4-N5 63°; N3-C4-N5-C6 60°; C4-N5-C6-C7 -164°; O1-C2-C11-C12 -158°,5.2
3,O1-C2-N3-C4 4°; C2-N3-C4-N5 63°; N3-C4-N5-C6 167°; C4-N5-C6-C7 137°; O1-C2-C11-C12 50°; hydrogen bond N5-H···O1 2.29 Å,11.1
4,O1-C2-N3-C4 8°; C2-N3-C4-N5 62°; N3-C4-N5-C6 165°; C4-N5-C6-C7 138°; O1-C2-C11-C12 36°,15.9

O=C(NCO)C1CCCC1

conformer,shape,energy above the lowest (kJ/mol)
1,O1-C2-N3-C4 6°; C2-N3-C4-O5 63°; N3-C4-O5-H14 -67°; O1-C2-C6-C7 -53°; hydrogen bond O5-H···O1 2.28 Å,0.0
2,O1-C2-N3-C4 5°; C2-N3-C4-O5 63°; N3-C4-O5-H14 -66°; O1-C2-C6-C7 66°; hydrogen bond O5-H···O1 2.26 Å,0.0
3,O1-C2-N3-C4 -8°; C2-N3-C4-O5 -62°; N3-C4-O5-H14 68°; O1-C2-C6-C7 -21°; hydrogen bond O5-H···O1 2.28 Å,0.4
4,O1-C2-N3-C4 8°; C2-N3-C4-O5 62°; N3-C4-O5-H14 -68°; O1-C2-C6-C7 -94°; hydrogen bond O5-H···O1 2.29 Å,1.6
5,O1-C2-N3-C4 7°; C2-N3-C4-O5 63°; N3-C4-O5-H14 -68°; O1-C2-C6-C7 147°; hydrogen bond O5-H···O1 2.29 Å,6.1